Enthalpies of isomers (computed, isolated molecules, 298.15 K, machine-learned potential, ±1.4 kJ/mol)

**C6H11NO3**

isomer: relative enthalpy (kJ/mol)
C=CC[C@](O)(OC)C(N)=O: 0
COC[C@](O)(CC#N)OC: 83
CO[C@](O)(CO)CCC#N: 31
COCC[C@](O)(C#N)OC: 93

**C11H19F3O3**

CC[C@H](O)C[C@H]1C[C@H](C)[C@@H](OC(F)(F)F)CO1: 21
CC[C@H](O)C[C@H]1C[C@@H](C)[C@@H](OC(F)(F)F)CO1: 0
CC[C@H](O)C[C@H]1C[C@H](C)[C@H](OC(F)(F)F)CO1: 7

**C16H25N3O5**

CC#CN1CN[C@H]2[C@@H]1NCC[C@]2(OC[C@@H](O)OC1CCC1)C(=O)O: 0
CC#CN1CN[C@H]2[C@@H]1NCC[C@@]2(OC[C@H](O)OC1CCC1)C(=O)O: 4
CC#CN1CN[C@H]2[C@H]1NCC[C@@]2(OC[C@@H](O)OC1CCC1)C(=O)O: 30
CC#CN1CN[C@H]2[C@@H]1NCC[C@]2(OC[C@H](O)OC1CCC1)C(=O)O: 3

**C13H18ClFN2O3S**

O=C(N[C@H]1[C@H](F)[C@@H]2C[C@H]2[C@@H]([N+](=O)[O-])[C@H]1Cl)[C@@H]1CCCCS1: 107
O=C(N[C@H]1[C@@H](F)[C@H]2C[C@H]2[C@@H]([N+](=O)[O-])[C@H]1Cl)[C@H]1CCCCS1: 0
O=C(N[C@H]1[C@H](F)[C@H]2C[C@@H]2[C@H]([N+](=O)[O-])[C@@H]1Cl)[C@@H]1CCCCS1: 102
O=C(N[C@H]1[C@H](F)[C@@H]2C[C@H]2[C@H]([N+](=O)[O-])[C@H]1Cl)[C@@H]1CCCCS1: 118